Geometry, computed (gas phase, Å, at the energy minimum):

**C[Si](C)(C)[C@H]1CC[C@H]2[C@H]1CC[C@H]2NC(=O)c1nnccc1B(O)O, C16H26BN3O3Si**

Rotational constants (GHz): 0.465, 0.101, 0.095

50
C[Si](C)(C)[C@H]1CC[C@H]2[C@H]1CC[C@H]2NC(=O)c1nnccc1B(O)O
H -0.1517 -0.7882 -2.8721
C -1.6733 -4.0463 -2.8930
H -1.3462 -5.9040 -0.2936
H 0.8548 -2.7997 1.8905
H 0.2858 -5.3229 -0.6115
H -1.3806 1.0797 -1.2625
H -3.4654 -2.2122 -0.8390
H 3.0959 6.2575 -0.2161
H 0.7247 -2.5288 -1.5792
C -0.7190 -0.2760 0.3403
C -0.6841 -5.0416 -0.1974
O -0.2667 5.9906 0.8592
C 4.2364 4.5821 0.4994
C -0.2893 0.3805 1.6520
C -0.6144 0.3400 -1.0398
O -0.3415 3.0819 0.8340
Si -1.3931 -3.5674 -1.1061
H 1.2175 -1.0962 0.1558
C -3.0415 -3.0921 -0.3517
C 0.0834 -0.8392 2.5441
C -0.7092 -0.9117 -1.9447
H 0.3590 0.8216 -1.1549
H -1.7535 -1.0625 -2.2303
O 0.0379 5.1101 -1.2952
C 1.9953 3.2848 0.8547
H 1.0734 -0.6878 2.9761
C 1.8571 4.5832 0.3535
C 0.0645 -2.0963 1.6324
C 0.1938 -1.4870 0.2424
H -0.5476 -4.8436 0.8656
H -2.3789 -4.8755 -2.9671
H -2.9617 -2.8765 0.7144
H -0.7408 -4.3603 -3.3650
H -2.0761 -3.2152 -3.4735
H -0.8179 5.5245 -1.4246
N 3.1421 2.6818 1.1441
C 0.7274 2.5168 1.0607
H 5.2005 5.0562 0.3786
H -3.7565 -3.9084 -0.4704
N 0.8575 1.2566 1.4818
H -0.8892 -2.6162 1.7333
C -0.1776 -2.1310 -1.1037
H -1.7426 -0.6434 0.4883
H 1.8026 0.9285 1.6123
H -0.6084 -0.9361 3.3785
H 0.0323 5.9427 1.7662
C 3.0560 5.2496 0.1736
N 4.2871 3.3364 0.9678
H -1.0830 0.9856 2.0850
B 0.4248 5.1753 0.0068

**C[Si](C)(C)[C@H]1CC[C@H]2[C@@H]1CC[C@H]2NC(=O)c1nnccc1B(O)O, C16H26BN3O3Si**

Rotational constants (GHz): 0.592, 0.082, 0.075

50
C[Si](C)(C)[C@H]1CC[C@H]2[C@@H]1CC[C@H]2NC(=O)c1nnccc1B(O)O
C 2.4132 -5.0149 0.3767
C 2.3177 -5.9485 1.4032
C 1.4771 -2.7277 -0.4101
H -1.4065 4.9854 2.2406
H -3.8389 4.9195 -1.2705
H -1.7382 -0.3886 -1.2182
H 3.1715 -3.8101 -1.8631
H 2.9214 -6.8431 1.3715
O 4.0909 -6.5634 -0.6034
C -2.2933 4.8981 1.6108
H 0.3030 5.1847 -0.3695
C -0.7588 1.5703 -0.9333
C 1.5690 -3.8975 0.5499
C 1.4495 -5.7279 2.4636
H -2.0874 -0.8104 1.1015
C -2.1419 1.3925 1.0503
N 0.7540 -3.7439 1.5991
O 2.1569 -2.6375 -1.4361
C -1.1938 2.3567 0.3249
H 2.3903 0.2884 -0.9436
N 0.5955 -1.7921 -0.0567
H 1.4684 0.7062 0.5058
C -1.4483 0.0435 0.8763
C 0.7374 1.7136 -1.2722
H -0.3674 4.6246 -1.9006
H -1.3763 1.8509 -1.7888
H 0.4767 -0.8751 -1.8867
H -3.1172 1.3704 0.5551
H -3.0409 4.3291 2.1658
B 3.4437 -5.3722 -0.7915
O 3.7043 -4.6371 -1.8777
C -0.9739 0.0618 -0.5847
H -0.9959 6.0882 -1.1458
H 1.1396 2.6767 -0.9595
H -2.3065 1.6561 2.0950
H -3.2566 3.4257 -1.9957
C 0.3910 -0.5907 -0.8369
Si -1.8873 4.0691 -0.0150
H -0.3073 2.4795 0.9631
N 0.6810 -4.6471 2.5628
C -0.6198 5.0839 -0.9434
H -0.5920 0.0083 1.5568
H 0.8937 1.6270 -2.3493
H 1.3532 -6.4341 3.2760
H 4.6954 -6.7317 -1.3292
H -4.2225 3.3738 -0.5209
H 0.1117 -1.9497 0.8154
C 1.3970 0.5295 -0.5704
C -3.4427 3.9278 -1.0453
H -2.6903 5.9023 1.4543